Distorted molecules: calculated positions (bohr) and forces (hartree/bohr, ±0.00018); atoms in the order of the SMILES, hydrogens last

# N#C[C@@H]1CC[C@@H](Cl)C1=O

Energy above the relaxed shape: 0.0091 hartree

atom x y z Fx Fy Fz
N1 -3.541 -4.481 -1.968 -0.0002 -0.0006 -0.0006
C2 -2.624 -3.089 -0.556 -0.0001 0.0005 0.0006
C3 -1.445 -1.248 1.132 0.0005 0.0001 -0.0016
C4 -1.736 1.464 0.124 -0.0003 -0.0004 0.0002
C5 0.595 1.833 -1.558 0.0029 0.0044 0.0078
C6 2.713 0.576 -0.090 0.0047 0.0147 0.0184
Cl7 3.865 2.758 2.700 -0.0150 -0.0272 -0.0343
C8 1.447 -1.709 1.146 0.0019 0.0053 0.0066
O9 2.484 -3.546 1.957 0.0001 -0.0002 -0.0012
H10 -2.181 -1.520 3.033 0.0003 0.0001 0.0001
H11 -3.500 1.736 -0.889 0.0000 -0.0001 0.0000
H12 -1.675 2.776 1.705 0.0004 0.0002 0.0001
H13 0.346 0.808 -3.332 0.0014 -0.0010 -0.0003
H14 0.988 3.801 -1.986 -0.0003 0.0000 -0.0006
H15 4.371 0.041 -1.167 0.0037 0.0042 0.0049

# COC/C(=C\c1ccccc1)C1CC1

Energy above the relaxed shape: 0.0185 hartree

atom x y z Fx Fy Fz
C1 3.494 -5.146 1.194 0.0152 0.0099 -0.0565
O2 1.993 -3.056 1.883 0.0055 -0.0060 -0.0044
C3 -0.222 -2.933 0.375 -0.0015 0.0001 -0.0010
C4 -1.788 -0.711 1.173 -0.0006 0.0001 0.0007
C5 -1.705 1.537 -0.001 0.0005 -0.0002 -0.0004
C6 -0.047 2.290 -2.102 -0.0003 0.0005 -0.0001
C7 2.474 1.515 -2.284 -0.0001 -0.0003 0.0004
C8 3.964 2.290 -4.305 0.0002 -0.0002 0.0000
C9 2.973 3.858 -6.165 0.0005 0.0003 -0.0006
C10 0.481 4.673 -5.983 -0.0004 0.0002 0.0000
C11 -1.006 3.909 -3.961 -0.0001 -0.0005 0.0004
C12 -3.501 -1.183 3.349 0.0002 -0.0001 -0.0001
C13 -4.271 0.880 5.131 0.0000 -0.0002 -0.0001
C14 -2.433 -1.112 5.991 -0.0004 -0.0002 0.0005
H15 5.134 -5.162 2.429 0.0014 0.0012 -0.0036
H16 2.454 -6.919 1.417 0.0006 0.0008 -0.0045
H17 4.244 -4.965 -1.167 -0.0217 -0.0061 0.0688
H18 -1.316 -4.676 0.634 0.0003 0.0003 -0.0001
H19 0.298 -2.796 -1.625 0.0006 -0.0002 0.0007
H20 -3.034 2.970 0.616 -0.0001 0.0001 0.0000
H21 3.273 0.350 -0.806 0.0000 0.0000 -0.0001
H22 5.912 1.683 -4.413 0.0000 0.0000 0.0000
H23 4.139 4.462 -7.731 -0.0002 -0.0002 0.0004
H24 -0.302 5.908 -7.409 0.0001 0.0001 -0.0001
H25 -2.943 4.549 -3.818 0.0001 0.0001 -0.0001
H26 -4.890 -2.653 3.024 -0.0001 -0.0001 0.0000
H27 -3.529 2.750 4.801 0.0000 0.0002 0.0000
H28 -6.166 0.826 5.881 0.0001 0.0000 0.0000
H29 -0.474 -0.575 6.165 0.0001 0.0001 0.0000
H30 -3.081 -2.515 7.323 0.0002 0.0002 -0.0002

# FC(F)(F)[C@H]1CC[C@H](Br)CC1

Energy above the relaxed shape: 0.0128 hartree

atom x y z Fx Fy Fz
F1 3.056 3.744 2.790 -0.0149 -0.0100 0.0005
C2 0.652 2.984 3.341 0.0236 0.0493 0.0356
F3 -0.740 5.156 3.331 0.0053 -0.0157 0.0007
F4 0.727 2.193 5.789 -0.0035 0.0014 -0.0188
C5 -0.345 1.123 1.609 -0.0035 -0.0445 -0.0350
C6 -0.474 2.084 -1.117 0.0172 0.0332 -0.0026
C7 -1.553 0.172 -2.988 0.0098 -0.0210 0.0516
C8 0.117 -2.192 -2.752 -0.0465 -0.0143 -0.0052
Br9 -1.365 -4.762 -5.081 0.0039 0.0020 0.0034
C10 0.209 -3.327 -0.105 -0.0229 0.0196 -0.0161
C11 1.232 -1.356 1.652 0.0028 0.0212 0.0154
H12 -2.247 0.684 2.224 -0.0061 -0.0005 0.0045
H13 -1.586 3.851 -1.116 0.0042 -0.0075 -0.0040
H14 1.517 2.641 -1.689 -0.0217 -0.0064 0.0041
H15 -1.536 0.855 -4.836 -0.0002 0.0120 -0.0294
H16 -3.504 -0.281 -2.422 0.0056 -0.0013 -0.0046
H17 1.909 -1.904 -3.543 0.0269 0.0064 -0.0077
H18 -1.744 -3.858 0.427 0.0103 -0.0007 -0.0012
H19 1.393 -4.944 -0.145 0.0081 -0.0170 0.0026
H20 1.263 -2.034 3.575 0.0021 -0.0053 0.0061
H21 3.175 -0.869 1.143 -0.0005 -0.0011 -0.0001

# Cc1ccc([C@@H](Cl)CCS(C)(=O)=O)cc1

Energy above the relaxed shape: 0.0220 hartree

atom x y z Fx Fy Fz
C1 1.922 5.552 -6.034 -0.0550 0.0276 0.0198
C2 0.666 3.534 -4.435 0.0021 -0.0338 -0.0291
C3 0.665 0.996 -5.300 0.0034 -0.0130 0.0043
C4 -0.538 -0.997 -3.868 0.0274 0.0756 -0.0352
C5 -1.801 -0.338 -1.727 -0.0049 -0.0246 0.0212
C6 -2.913 -2.448 -0.127 -0.0232 0.0191 -0.0093
Cl7 -5.139 -4.308 -2.024 0.0062 0.0043 0.0045
C8 -1.000 -4.250 0.940 -0.0020 0.0112 0.0367
C9 0.976 -2.849 2.641 0.0019 -0.0415 -0.0011
S10 -0.289 -1.905 5.581 -0.0284 -0.0001 -0.0038
C11 2.314 -0.641 7.161 0.0177 -0.0522 0.0151
O12 -1.997 0.162 5.073 0.0037 -0.0026 0.0030
O13 -1.270 -4.078 6.919 0.0139 0.0123 -0.0076
C14 -1.810 2.143 -0.891 -0.0232 -0.0114 0.0314
C15 -0.668 3.995 -2.242 0.0155 0.0321 -0.0057
H16 2.158 7.279 -4.865 0.0030 -0.0099 -0.0090
H17 3.631 4.970 -6.780 0.0357 -0.0120 -0.0132
H18 0.653 6.110 -7.639 0.0107 -0.0062 0.0133
H19 1.695 0.549 -7.095 -0.0120 0.0022 0.0191
H20 -0.539 -2.788 -4.620 -0.0003 -0.0401 -0.0119
H21 -4.107 -1.546 1.310 0.0059 -0.0090 -0.0007
H22 -1.972 -5.686 2.090 0.0042 0.0044 -0.0040
H23 -0.015 -5.193 -0.532 0.0097 -0.0070 -0.0144
H24 2.521 -4.214 3.063 -0.0087 0.0098 -0.0014
H25 1.752 -1.232 1.732 0.0052 0.0149 -0.0073
H26 1.630 0.045 8.914 -0.0080 0.0065 0.0170
H27 3.674 -2.243 7.541 -0.0139 0.0189 -0.0041
H28 3.192 0.808 6.152 0.0109 0.0223 -0.0200
H29 -2.741 2.570 0.930 0.0056 -0.0018 -0.0136
H30 -0.685 5.923 -1.593 -0.0031 0.0039 0.0057